A distorted molecule, calculated positions (Å) and forces (eV/Å, ±0.009). Atoms in the order of the SMILES, hydrogens last

**C=C(C)/C=N\OC(=O)COC(C)=O**

Energy above the relaxed shape: 0.375 eV

Positions:
C1 -2.493 -3.469 -1.755
C2 -2.065 -2.378 -1.050
C3 -2.635 -2.048 0.311
C4 -0.962 -1.620 -1.645
N5 -0.354 -0.585 -1.285
O6 -0.741 -0.097 -0.010
C7 -0.008 0.972 0.399
O8 -0.312 1.484 1.436
C9 1.202 1.332 -0.463
O10 1.824 2.462 0.145
C11 2.576 2.141 1.193
C12 3.124 3.334 1.853
O13 2.771 0.991 1.609
H14 -2.095 -3.688 -2.699
H15 -3.277 -4.085 -1.400
H16 -1.868 -2.073 1.097
H17 -3.092 -1.078 0.317
H18 -3.448 -2.763 0.541
H19 -0.633 -2.016 -2.634
H20 1.849 0.554 -0.587
H21 0.852 1.705 -1.411
H22 3.638 3.979 1.127
H23 2.336 3.917 2.308
H24 3.833 3.059 2.673

Forces:
C1 0.412 1.924 1.302
C2 -0.266 -1.204 0.104
C3 -0.269 -0.865 -0.048
C4 -1.123 -1.711 -1.230
N5 1.482 1.537 0.444
O6 -0.507 -0.293 -0.359
C7 0.409 -0.526 0.388
O8 0.136 0.171 -0.451
C9 -2.234 2.734 0.577
O10 0.022 -0.536 -0.418
C11 0.622 -2.314 1.740
C12 1.430 0.753 0.857
O13 -0.573 1.956 -1.299
H14 0.569 -0.295 -1.134
H15 -0.598 -0.458 0.379
H16 -0.326 -0.008 -0.314
H17 -0.013 0.592 0.024
H18 0.562 0.198 -0.032
H19 -0.117 0.551 0.786
H20 1.588 -2.080 -0.217
H21 -0.073 -0.111 -0.377
H22 -0.182 -0.177 0.221
H23 -0.341 0.109 -0.054
H24 -0.613 0.053 -0.891